Bond lengths and angles (calculated, isolated molecules, atoms numbered as in the SMILES, hydrogens last)

**COC(=O)[C@H](C=O)/C=C/Br**

bond	length (Å)
C1-O2	1.436
O2-C3	1.334
C3=O4	1.205
C3-C5	1.514
C5-C6	1.525
C6=O7	1.203
C5-C8	1.505
C8=C9	1.328
C9-Br10	1.878
C1-H11	1.086
C1-H12	1.083
C1-H13	1.086
C5-H14	1.087
C6-H15	1.102
C8-H16	1.083
C9-H17	1.079

angle	value (degrees)
C1-O2-C3	114.4
O2-C3-O4	124.7
O2-C3-C5	111.9
O4-C3-C5	123.4
C3-C5-C6	108.4
C3-C5-C8	109.0
C6-C5-C8	108.5
C5-C6-O7	122.7
C5-C8-C9	121.5
C8-C9-Br10	122.5

**COC(=O)[C@H](C=O)/C=C\Br**

bond	length (Å)
C1-O2	1.436
O2-C3	1.341
C3=O4	1.201
C3-C5	1.520
C5-C6	1.526
C6=O7	1.203
C5-C8	1.489
C8=C9	1.327
C9-Br10	1.887
C1-H11	1.083
C1-H12	1.086
C1-H13	1.086
C5-H14	1.093
C6-H15	1.101
C8-H16	1.082
C9-H17	1.077

angle	value (degrees)
C1-O2-C3	114.5
O2-C3-O4	124.4
O2-C3-C5	110.3
O4-C3-C5	125.3
C3-C5-C6	108.2
C3-C5-C8	111.8
C6-C5-C8	112.2
C5-C6-O7	123.4
C5-C8-C9	125.7
C8-C9-Br10	124.1

**C#C[C@H](C=C)S/C=C\c1ccc(F)cc1**

bond	length (Å)
C1#C2	1.205
C2-C3	1.456
C3-C4	1.502
C4=C5	1.331
C3-S6	1.838
S6-C7	1.745
C7=C8	1.343
C8-C9	1.462
C9:C10	1.399
C10:C11	1.390
C11:C12	1.382
C12-F13	1.343
C12:C14	1.383
C14:C15	1.387
C15:C9	1.401
C1-H16	1.062
C3-H17	1.092
C4-H18	1.083
C5-H19	1.081
C5-H20	1.080
C7-H21	1.083
C8-H22	1.084
C10-H23	1.080
C11-H24	1.079
C14-H25	1.079
C15-H26	1.082

angle	value (degrees)
C1-C2-C3	178.8
C2-C3-C4	114.3
C2-C3-S6	111.2
C4-C3-S6	110.4
C3-C4-C5	124.9
C3-S6-C7	99.1
S6-C7-C8	127.1
C7-C8-C9	129.2
C8-C9-C10	123.6
C8-C9-C15	118.3
C10-C9-C15	118.1
C9-C10-C11	121.1
C10-C11-C12	118.8
C11-C12-F13	119.0